A relaxed molecule: calculated positions (Å); atoms in no particular order

Positions:
H1 2.708 2.525 0.438
H2 -0.319 -1.884 -1.830
C3 0.842 -1.615 1.268
C4 -0.413 0.282 0.216
H5 1.504 -1.753 2.119
H6 -0.714 -4.196 -1.284
C7 1.880 0.595 0.864
C8 -0.474 1.582 -0.283
H9 0.403 -3.630 1.272
H10 0.633 3.393 -0.581
H11 2.788 0.215 1.315
H12 -1.728 3.186 -0.973
H13 -1.310 -0.326 0.205
C14 -1.744 2.100 -0.898
H15 -1.878 1.697 -1.903
C16 1.835 1.890 0.371
H17 -2.613 1.809 -0.310
H18 -2.235 -2.513 -0.539
C19 0.759 -0.234 0.771
C20 0.218 -2.692 0.757
Si21 -0.808 -2.808 -0.791
C22 0.665 2.379 -0.205

SMILES: Cc1cccc(/C=C\[SiH3])c1